Geometry (computed, gas phase, Å, at the energy minimum):

43
C15H24O4
O -0.6908 0.0204 2.1154
H 1.1940 -1.1951 0.8589
H 1.1223 -1.2155 -1.3718
H 3.7459 1.5197 -1.8424
H 2.3774 1.3472 2.0343
H -2.6779 1.0084 -1.3147
H -2.6626 -1.6066 1.7081
O 0.2104 1.5310 -2.0816
H 2.9223 -0.7911 0.8761
H -4.6514 -0.7051 0.2617
C -1.4330 -0.0675 0.9003
C -2.0277 -1.4596 0.8302
C 1.6918 0.4965 2.0867
H -4.4843 -0.6784 -1.4865
H -2.0852 1.9889 0.8820
H 0.1428 1.6204 3.0674
H 0.5616 1.8245 -1.2338
C -2.8470 -1.6310 -0.4464
C 3.1250 -0.5483 -2.0154
H 3.8138 -0.8550 -1.2310
H -4.1189 1.5892 -0.4972
H 4.2057 0.7799 -3.3901
C 2.2679 -0.9400 4.2598
H 0.5745 0.0389 -3.3395
C 3.4424 0.8114 -2.6169
C -3.3335 0.8337 -0.4567
H -3.1700 0.8708 1.7022
H -3.2853 -2.6294 -0.4761
C 1.9139 -0.3707 0.8558
H -1.2266 -2.1989 0.8860
H -0.7540 0.0737 0.0506
H 2.4906 -1.5097 5.1273
H 3.1111 -1.3129 -2.7926
H -2.1840 -1.5499 -1.3137
C 0.2648 1.0558 2.1425
C 2.0072 -0.2828 3.2840
C 1.1158 0.6104 -2.5863
O 1.7264 0.4348 -0.2938
O 2.2221 1.2334 -3.2212
H 0.1241 1.7399 1.3034
C 1.7154 -0.3065 -1.5018
C -3.9333 -0.5653 -0.5517
C -2.5236 0.9904 0.8282
SMILES: C#C[C@H](COC1CCCCC1)CO[C@@H]1CCO[C@@H]1O